**Calculated conformers of CCNC(=O)NC=O (gas phase, atoms numbered as in the SMILES, hydrogens last, machine-learned potential, ±0.004 eV)**

conformer	shape	relative energy (eV)
1	C1-C2-N3-C4 -83°; C2-N3-C4-O5 -3°; N3-C4-N6-C7 -3°; C4-N6-C7-O8 1°; hydrogen bond N3-H···O8 1.93 Å	0.000
2	C1-C2-N3-C4 156°; C2-N3-C4-O5 -2°; N3-C4-N6-C7 -2°; C4-N6-C7-O8 0°; hydrogen bond N3-H···O8 1.93 Å	0.022
3	C1-C2-N3-C4 -78°; C2-N3-C4-O5 -7°; N3-C4-N6-C7 -179°; C4-N6-C7-O8 -178°	0.185
4	C1-C2-N3-C4 179°; C2-N3-C4-O5 -177°; N3-C4-N6-C7 180°; C4-N6-C7-O8 180°	0.251
5	C1-C2-N3-C4 -74°; C2-N3-C4-O5 170°; N3-C4-N6-C7 -179°; C4-N6-C7-O8 -180°	0.259